Geometry and vibrations, computed (gas phase, Å, at the energy minimum)

CN(C)c1ncccc1-c1cccs1, C11H12N2S:

26
C11H12N2S
C -2.17 2.11 0.53
N -0.96 1.35 0.27
C -0.01 2.12 -0.53
C -1.16 0.02 -0.13
N -2.40 -0.34 -0.45
C -2.62 -1.60 -0.84
C -1.62 -2.55 -0.94
C -0.34 -2.19 -0.56
C -0.08 -0.89 -0.13
C 1.27 -0.57 0.37
C 2.46 -1.01 -0.16
C 3.59 -0.61 0.61
C 3.24 0.11 1.71
S 1.54 0.34 1.81
H -1.87 3.05 1.00
H -2.73 2.33 -0.38
H -2.81 1.56 1.21
H -0.49 2.49 -1.45
H 0.84 1.51 -0.81
H 0.34 2.97 0.05
H -3.65 -1.85 -1.08
H -1.85 -3.56 -1.27
H 0.46 -2.91 -0.55
H 2.52 -1.58 -1.07
H 4.61 -0.85 0.35
H 3.88 0.54 2.45

Vibrational wavenumbers, cm⁻¹: 39, 87, 94, 112, 132, 190, 231, 254, 276, 302, 331, 350, 393, 464, 529, 539, 570, 575, 613, 630, 677, 710, 760, 796, 798, 810, 846, 869, 914, 961, 972, 985, 987, 1065, 1082, 1093, 1098, 1116, 1124, 1176, 1194, 1222, 1235, 1271, 1288, 1314, 1369, 1388, 1447, 1449, 1466, 1487, 1492, 1494, 1501, 1507, 1532, 1567, 1612, 1629, 2987, 3010, 3088, 3093, 3152, 3154, 3175, 3188, 3208, 3216, 3225, 3252
Zero-point energy: 5.689 eV
Entropy at 298.15 K (vibrations below 60 cm^-1 counted as 60): 462.6 J/(mol K)
Rotational constants (GHz): 1.019, 0.527, 0.387

O=C(NC[C@@]1(Br)CC[C@@H]2C[C@H]2C1)N[C@@]12CCCC[C@H]1CSC2, C17H27BrN2OS:

49
C17H27BrN2OS
O 0.84 -0.86 0.94
C -0.02 -0.00 1.08
N -1.34 -0.31 1.32
C -1.80 -1.66 1.14
C -2.35 -1.99 -0.25
Br -3.91 -0.78 -0.49
C -1.38 -1.63 -1.41
C -0.17 -2.59 -1.63
C -0.57 -3.87 -0.95
C -0.98 -5.28 -1.30
C -2.01 -4.17 -1.26
C -2.88 -3.48 -0.26
N 0.23 1.35 0.99
C 1.59 1.88 0.96
C 2.30 1.47 -0.33
C 1.59 2.04 -1.55
C 1.45 3.56 -1.47
C 0.77 4.00 -0.17
C 1.50 3.41 1.02
C 0.96 3.78 2.39
S 1.66 2.56 3.56
C 2.35 1.51 2.24
H -2.02 0.41 1.14
H -0.94 -2.31 1.34
H -2.57 -1.88 1.88
H -1.04 -0.60 -1.26
H -1.98 -1.61 -2.32
H 0.74 -2.17 -1.20
H -0.01 -2.72 -2.70
H -0.41 -3.81 0.12
H -0.80 -5.68 -2.29
H -0.90 -5.99 -0.50
H -2.25 -3.87 -2.27
H -2.77 -3.89 0.74
H -3.94 -3.50 -0.51
H -0.46 1.93 1.43
H 2.37 0.39 -0.39
H 3.32 1.86 -0.28
H 2.14 1.77 -2.45
H 0.60 1.59 -1.63
H 0.89 3.93 -2.33
H 2.44 4.02 -1.52
H -0.28 3.66 -0.17
H 0.75 5.09 -0.10
H 2.54 3.75 0.98
H 1.27 4.79 2.69
H -0.13 3.75 2.43
H 2.22 0.46 2.50
H 3.41 1.72 2.11

Vibrational wavenumbers, cm⁻¹: 16, 22, 30, 54, 89, 100, 114, 128, 147, 174, 190, 214, 217, 244, 252, 266, 297, 316, 330, 334, 356, 364, 387, 393, 405, 418, 424, 464, 471, 486, 512, 524, 565, 584, 617, 651, 737, 738, 750, 763, 772, 782, 787, 823, 841, 864, 865, 867, 872, 895, 907, 929, 944, 949, 964, 967, 974, 1000, 1012, 1022, 1064, 1072, 1081, 1085, 1088, 1104, 1111, 1124, 1131, 1143, 1146, 1160, 1177, 1180, 1191, 1205, 1217, 1232, 1236, 1251, 1256, 1265, 1281, 1285, 1286, 1299, 1306, 1319, 1328, 1340, 1345, 1352, 1371, 1374, 1382, 1389, 1395, 1398, 1416, 1459, 1469, 1483, 1486, 1489, 1492, 1492, 1494, 1500, 1505, 1507, 1512, 1524, 1563, 1746, 3019, 3019, 3030, 3031, 3038, 3038, 3042, 3052, 3063, 3065, 3068, 3075, 3080, 3087, 3101, 3104, 3112, 3119, 3120, 3122, 3127, 3134, 3142, 3148, 3225, 3602, 3608
Zero-point energy: 11.633 eV
Entropy at 298.15 K (vibrations below 60 cm^-1 counted as 60): 626.9 J/(mol K)
Rotational constants (GHz): 0.355, 0.117, 0.111

COc1cccc(/C=C/Cc2ccccc2)c1, C16H16O:

33
C16H16O
C 1.23 1.28 3.92
O 1.49 -0.07 4.25
C 1.42 -0.97 3.23
C 1.69 -2.30 3.60
C 1.64 -3.29 2.63
C 1.32 -2.97 1.31
C 1.07 -1.66 0.94
C 0.75 -1.37 -0.46
C 0.67 -0.16 -1.03
C 0.34 0.06 -2.48
C -0.91 0.88 -2.67
C -2.10 0.51 -2.03
C -3.26 1.25 -2.21
C -3.25 2.37 -3.03
C -2.08 2.75 -3.67
C -0.92 2.00 -3.49
C 1.11 -0.65 1.92
H 1.35 1.84 4.84
H 1.94 1.65 3.17
H 0.21 1.41 3.54
H 1.93 -2.52 4.63
H 1.84 -4.31 2.91
H 1.29 -3.75 0.56
H 0.59 -2.24 -1.09
H 0.84 0.74 -0.44
H 0.23 -0.91 -2.97
H 1.17 0.57 -2.97
H -2.11 -0.35 -1.38
H -4.17 0.96 -1.71
H -4.16 2.95 -3.18
H -2.06 3.62 -4.31
H -0.00 2.30 -3.99
H 0.88 0.37 1.64

Vibrational wavenumbers, cm⁻¹: 12, 17, 33, 80, 97, 106, 163, 216, 232, 248, 280, 290, 298, 376, 411, 440, 458, 463, 495, 561, 577, 616, 621, 631, 698, 711, 747, 760, 784, 811, 852, 861, 868, 902, 921, 933, 984, 986, 989, 992, 1005, 1012, 1018, 1050, 1085, 1091, 1100, 1108, 1172, 1178, 1182, 1197, 1199, 1199, 1223, 1226, 1284, 1300, 1310, 1328, 1340, 1357, 1366, 1378, 1467, 1478, 1489, 1493, 1506, 1516, 1529, 1532, 1632, 1636, 1649, 1653, 1705, 3020, 3028, 3071, 3088, 3135, 3148, 3158, 3170, 3173, 3180, 3186, 3194, 3196, 3207, 3212, 3219
Zero-point energy: 7.494 eV
Entropy at 298.15 K (vibrations below 60 cm^-1 counted as 60): 517.9 J/(mol K)
Rotational constants (GHz): 0.929, 0.187, 0.170